Conformers (computed, gas phase, atoms numbered as in the SMILES, hydrogens last, machine-learned potential, ±0.1 kcal/mol)

N[C@@H]1CCC[C@](C(=O)C[C@H](O)C2CCCC2)(C(F)F)CC1:

{"conformer": "1", "shape": "H22-N1-C2-C3 -179°; C5-C6-C7-O8 160°; C6-C7-C9-C10 -176°; C7-C9-C10-O11 -64°; C9-C10-O11-H34 67°; hydrogen bond O11-H···O8 2.14 Å", "energy_above_the_lowest_kcal_per_mol": 0.00}
{"conformer": "2", "shape": "H22-N1-C2-C3 -61°; C5-C6-C7-O8 100°; C6-C7-C9-C10 174°; C7-C9-C10-O11 -62°; C9-C10-O11-H34 68°; hydrogen bond O11-H···O8 2.13 Å", "energy_above_the_lowest_kcal_per_mol": 2.05}
{"conformer": "3", "shape": "H22-N1-C2-C3 62°; C5-C6-C7-O8 -172°; C6-C7-C9-C10 -177°; C7-C9-C10-O11 -61°; C9-C10-O11-H34 65°; hydrogen bond O11-H···O8 2.08 Å", "energy_above_the_lowest_kcal_per_mol": 2.35}
{"conformer": "4", "shape": "H22-N1-C2-C3 -56°; C5-C6-C7-O8 154°; C6-C7-C9-C10 -168°; C7-C9-C10-O11 -154°; C9-C10-O11-H34 71°", "energy_above_the_lowest_kcal_per_mol": 2.60}
{"conformer": "5", "shape": "H22-N1-C2-C3 178°; C5-C6-C7-O8 23°; C6-C7-C9-C10 -163°; C7-C9-C10-O11 -67°; C9-C10-O11-H34 62°; hydrogen bond O11-H···O8 2.11 Å", "energy_above_the_lowest_kcal_per_mol": 2.85}

C[N+](C)([O-])CCC1CC1:

{"conformer": "1", "shape": "C1-N2-C5-C6 -64°; N2-C5-C6-C7 -163°; C5-C6-C7-C8 150°", "energy_above_the_lowest_kcal_per_mol": 0.00}
{"conformer": "2", "shape": "C1-N2-C5-C6 -158°; N2-C5-C6-C7 -73°; C5-C6-C7-C8 95°", "energy_above_the_lowest_kcal_per_mol": 1.42}
{"conformer": "3", "shape": "C1-N2-C5-C6 -70°; N2-C5-C6-C7 -81°; C5-C6-C7-C8 -152°", "energy_above_the_lowest_kcal_per_mol": 1.52}
{"conformer": "4", "shape": "C1-N2-C5-C6 -62°; N2-C5-C6-C7 97°; C5-C6-C7-C8 79°", "energy_above_the_lowest_kcal_per_mol": 1.71}
{"conformer": "5", "shape": "C1-N2-C5-C6 -63°; N2-C5-C6-C7 -161°; C5-C6-C7-C8 46°", "energy_above_the_lowest_kcal_per_mol": 2.35}